**Conformers (calculated, gas phase, atoms numbered as in the SMILES, hydrogens last, from a machine-learned potential, ±0.4 kJ/mol)**

O=C(O)/N=C/C=C\O:

| conformer | shape | energy above the lowest (kJ/mol) |
| --- | --- | --- |
| 1 | O1-C2-O3-H9 0°; O1-C2-N4-C5 0°; N4-C5-C6-C7 0°; C6-C7-O8-H13 0°; hydrogen bond O8-H···N4 1.69 Å | 0.00 |
| 2 | O1-C2-O3-H9 -180°; O1-C2-N4-C5 0°; N4-C5-C6-C7 0°; C6-C7-O8-H13 0°; hydrogen bond O8-H···N4 1.72 Å | 8.30 |

13
O=C(O)/N=C/C=C\O conformer 1, 0.00 kJ/mol
O 0.52 -2.35 1.34
C 0.88 -1.20 1.29
O 1.84 -0.69 2.07
N 0.38 -0.19 0.45
C -0.57 -0.57 -0.36
C -1.16 0.36 -1.27
C -0.74 1.65 -1.32
O 0.21 2.17 -0.57
H 2.15 -1.41 2.62
H -0.92 -1.60 -0.34
H -1.94 0.03 -1.93
H -1.18 2.36 -2.01
H 0.54 1.43 0.02

13
O=C(O)/N=C/C=C\O conformer 2, 8.30 kJ/mol
O 2.02 0.12 2.05
C 0.98 0.62 1.76
O 0.41 1.56 2.53
N 0.18 0.33 0.62
C 0.68 -0.58 -0.17
C 0.01 -0.99 -1.36
C -1.18 -0.45 -1.73
O -1.82 0.47 -1.05
H -0.42 1.81 2.11
H 1.63 -1.04 0.10
H 0.46 -1.75 -1.98
H -1.69 -0.76 -2.63
H -1.26 0.67 -0.25

O=C(O)/N=C/C=C/[N+](=O)[O-]:

| conformer | shape | energy above the lowest (kJ/mol) |
| --- | --- | --- |
| 1 | O1-C2-O3-H11 -1°; O1-C2-N4-C5 37°; N4-C5-C6-C7 -179°; C6-C7-N8-O9 179° | 0.00 |
| 2 | O1-C2-O3-H11 180°; O1-C2-N4-C5 1°; N4-C5-C6-C7 180°; C6-C7-N8-O9 179° | 2.11 |
| 3 | O1-C2-O3-H11 1°; O1-C2-N4-C5 -39°; N4-C5-C6-C7 6°; C6-C7-N8-O9 -1° | 6.72 |
| 4 | O1-C2-O3-H11 -180°; O1-C2-N4-C5 0°; N4-C5-C6-C7 0°; C6-C7-N8-O9 179° | 10.33 |

14
O=C(O)/N=C/C=C/[N+](=O)[O-] conformer 1, 0.00 kJ/mol
O -2.62 1.91 0.16
C -1.55 2.19 0.63
O -1.19 3.41 1.03
N -0.49 1.28 0.89
C -0.37 0.36 0.01
C 0.65 -0.67 0.19
C 0.80 -1.62 -0.73
N 1.81 -2.66 -0.56
O 1.86 -3.50 -1.45
O 2.53 -2.63 0.43
H -1.94 3.99 0.84
H -1.00 0.32 -0.87
H 1.27 -0.64 1.07
H 0.24 -1.74 -1.64

14
O=C(O)/N=C/C=C/[N+](=O)[O-] conformer 2, 2.11 kJ/mol
O 1.91 1.76 2.02
C 0.80 2.10 1.74
O 0.24 3.21 2.23
N -0.11 1.42 0.86
C 0.35 0.33 0.38
C -0.46 -0.47 -0.52
C 0.02 -1.60 -1.04
N -0.80 -2.40 -1.94
O -0.26 -3.41 -2.38
O -1.93 -2.03 -2.19
H -0.65 3.26 1.86
H 1.36 -0.01 0.63
H -1.46 -0.13 -0.76
H 0.99 -2.02 -0.87

14
O=C(O)/N=C/C=C/[N+](=O)[O-] conformer 3, 6.72 kJ/mol
O 0.24 2.23 2.46
C -0.06 2.24 1.29
O -0.31 3.34 0.58
N -0.25 1.10 0.48
C 0.58 0.15 0.69
C 0.48 -1.11 -0.05
C -0.39 -1.27 -1.04
N -0.48 -2.53 -1.76
O 0.27 -3.44 -1.44
O -1.32 -2.58 -2.64
H -0.18 4.09 1.18
H 1.37 0.24 1.43
H 1.13 -1.93 0.22
H -1.09 -0.52 -1.40

14
O=C(O)/N=C/C=C/[N+](=O)[O-] conformer 4, 10.33 kJ/mol
O 3.37 -0.39 -0.43
C 2.43 -0.32 -1.16
O 2.53 -0.39 -2.49
N 1.06 -0.15 -0.77
C 0.89 -0.08 0.49
C -0.45 0.09 1.08
C -1.54 0.18 0.32
N -2.85 0.36 0.93
O -3.79 0.44 0.15
O -2.93 0.41 2.15
H 1.64 -0.30 -2.85
H 1.74 -0.14 1.17
H -0.54 0.15 2.15
H -1.57 0.14 -0.75

O=C(O)/N=C\C=C\[N+](=O)[O-]:

| conformer | shape | energy above the lowest (kJ/mol) |
| --- | --- | --- |
| 1 | O1-C2-O3-H11 -1°; O1-C2-N4-C5 -74°; N4-C5-C6-C7 -178°; C6-C7-N8-O9 178° | 0.00 |
| 2 | O1-C2-O3-H11 -174°; O1-C2-N4-C5 -50°; N4-C5-C6-C7 180°; C6-C7-N8-O9 177° | 8.19 |
| 3 | O1-C2-O3-H11 0°; O1-C2-N4-C5 85°; N4-C5-C6-C7 -43°; C6-C7-N8-O9 -1° | 8.34 |
| 4 | O1-C2-O3-H11 -2°; O1-C2-N4-C5 -81°; N4-C5-C6-C7 -43°; C6-C7-N8-O9 -179° | 11.59 |
| 5 | O1-C2-O3-H11 -171°; O1-C2-N4-C5 -68°; N4-C5-C6-C7 -35°; C6-C7-N8-O9 -3° | 23.62 |

14
O=C(O)/N=C\C=C\[N+](=O)[O-] conformer 1, 0.00 kJ/mol
O -2.64 0.51 0.75
C -1.82 0.10 1.52
O -1.93 -1.03 2.24
N -0.63 0.77 1.86
C 0.33 0.80 1.03
C 0.36 0.14 -0.27
C 1.45 0.22 -1.04
N 1.51 -0.44 -2.33
O 2.55 -0.27 -2.96
O 0.56 -1.11 -2.69
H -2.79 -1.40 2.01
H 1.21 1.38 1.31
H -0.49 -0.43 -0.62
H 2.35 0.76 -0.80

14
O=C(O)/N=C\C=C\[N+](=O)[O-] conformer 2, 8.19 kJ/mol
O 0.71 2.32 -0.90
C 0.51 2.33 0.28
O -0.11 3.34 0.90
N 0.95 1.34 1.20
C 0.71 0.11 0.95
C -0.04 -0.43 -0.18
C -0.18 -1.75 -0.28
N -0.92 -2.35 -1.38
O -0.93 -3.58 -1.40
O -1.48 -1.62 -2.18
H -0.07 3.18 1.85
H 1.10 -0.61 1.66
H -0.47 0.22 -0.93
H 0.23 -2.49 0.40

14
O=C(O)/N=C\C=C\[N+](=O)[O-] conformer 3, 8.34 kJ/mol
O 1.59 1.68 0.53
C 1.66 1.00 -0.46
O 1.53 1.45 -1.71
N 1.98 -0.36 -0.46
C 1.10 -1.26 -0.27
C -0.35 -1.08 -0.05
C -0.88 -0.15 0.73
N -2.33 -0.09 0.90
O -3.03 -0.90 0.31
O -2.73 0.79 1.65
H 1.38 2.40 -1.64
H 1.44 -2.29 -0.29
H -1.01 -1.80 -0.51
H -0.35 0.61 1.29

14
O=C(O)/N=C\C=C\[N+](=O)[O-] conformer 4, 11.59 kJ/mol
O -0.15 -2.38 0.97
C 0.78 -1.74 0.58
O 1.43 -1.96 -0.57
N 1.42 -0.73 1.32
C 0.95 0.45 1.37
C -0.21 0.99 0.63
C -0.42 0.74 -0.66
N -1.57 1.33 -1.34
O -1.69 1.03 -2.52
O -2.31 2.06 -0.71
H 1.01 -2.73 -0.97
H 1.44 1.14 2.05
H -0.88 1.67 1.15
H 0.19 0.13 -1.31

O=C(O)/N=C/C=C/c1ccc(Cl)cc1:

| conformer | shape | energy above the lowest (kJ/mol) |
| --- | --- | --- |
| 1 | O1-C2-O3-H15 -1°; O1-C2-N4-C5 30°; N4-C5-C6-C7 -180°; C6-C7-C8-C9 -1° | 0.00 |
| 2 | O1-C2-O3-H15 180°; O1-C2-N4-C5 2°; N4-C5-C6-C7 179°; C6-C7-C8-C9 178° | 0.14 |
| 3 | O1-C2-O3-H15 -1°; O1-C2-N4-C5 32°; N4-C5-C6-C7 2°; C6-C7-C8-C9 9° | 10.08 |

O=C(O)/N=C\C=C/c1ccc(Cl)cc1:

| conformer | shape | energy above the lowest (kJ/mol) |
| --- | --- | --- |
| 1 | O1-C2-O3-H15 1°; O1-C2-N4-C5 79°; N4-C5-C6-C7 170°; C6-C7-C8-C9 -39° | 0.00 |
| 2 | O1-C2-O3-H15 1°; O1-C2-N4-C5 77°; N4-C5-C6-C7 -172°; C6-C7-C8-C9 -142° | 0.32 |
| 3 | O1-C2-O3-H15 174°; O1-C2-N4-C5 49°; N4-C5-C6-C7 -172°; C6-C7-C8-C9 -143° | 5.82 |
| 4 | O1-C2-O3-H15 -173°; O1-C2-N4-C5 -56°; N4-C5-C6-C7 -171°; C6-C7-C8-C9 -141° | 7.10 |

O=C(O)/N=C\C=C\c1ccc(Cl)cc1:

| conformer | shape | energy above the lowest (kJ/mol) |
| --- | --- | --- |
| 1 | O1-C2-O3-H15 1°; O1-C2-N4-C5 71°; N4-C5-C6-C7 177°; C6-C7-C8-C9 -10° | 0.00 |
| 2 | O1-C2-O3-H15 -174°; O1-C2-N4-C5 -46°; N4-C5-C6-C7 -179°; C6-C7-C8-C9 0° | 4.14 |
| 3 | O1-C2-O3-H15 0°; O1-C2-N4-C5 93°; N4-C5-C6-C7 -33°; C6-C7-C8-C9 172° | 13.95 |
| 4 | O1-C2-O3-H15 -2°; O1-C2-N4-C5 -79°; N4-C5-C6-C7 -31°; C6-C7-C8-C9 -14° | 17.01 |